Tautomers (computed, gas phase, 298.15 K, ±1.7 kJ/mol)

tautomer A: tautomer B, ΔH (A to B) (kJ/mol), ΔG (A to B) (kJ/mol), B at equilibrium (%)
NCC=CC(=O)CN: NC=C(O)C=CCN, 21, 24, <1
NCC=CC(=O)CN: N=CC(O)C=CCN, 41, 45, <1
NCC=CC(=O)CO: NCC=CC(O)=CO, 15, 21, <1
NCC=CC(=O)CO: NCC=CC(O)C=O, 28, 29, <1
NCCC(=O)C=CCF: NCC=C(O)C=CCF, 21, 24, <1
NCCC(=O)C=CCS: NCC=C(O)C=CCS, 20, 23, <1
NCCC=CC(=O)CF: NCC=CCC(O)=CF, 47, 49, <1
NCCC=CC(=O)CF: NCC=CC=C(O)CF, 27, 28, <1
NCCC=CC(=O)CF: NCCC=CC(O)=CF, 30, 33, <1
NCCC=CC(=O)CF: NCC=CCC(=O)CF, 8, 7, 6
NCCC=CC(=O)CO: NCC=CC=C(O)CO, 40, 39, <1
NCCC=CC(=O)CO: NCC=CCC(O)=CO, 48, 47, <1
NCCC=CC(=O)CO: NCC=CCC(=O)CO, 11, 10, 1
NCCC=CC(=O)CO: NCCC=CC(O)=CO, 36, 36, <1
NCCC=CC(=O)CS: NCC=CCC(O)=CS, 33, 34, <1
NCCC=CC(=O)CS: NCCC=CC(O)=CS, 21, 22, <1
NCCC=CC(=O)CS: NCCC=CC(O)C=S, 66, 68, <1
NCCC=CC(=O)CS: NCC=CCC(=O)CS, 10, 9, 2
O=C(C=CCBr)CS: OC(C=S)C=CCBr, 60, 63, <1
O=C(C=CCBr)CS: OC(C=CCBr)=CS, 14, 17, <1
O=C(C=CCCO)CO: O=C(CO)CC=CCO, 12, 14, <1
O=C(C=CCCO)CO: O=CC(O)CC=CCO, 28, 28, <1
O=C(C=CCCO)CO: OC=C(O)C=CCCO, 30, 31, <1
O=C(C=CCCO)CO: O=CC(O)C=CCCO, 25, 25, <1
O=C(C=CCS)CCO: OCC=C(O)C=CCS, 44, 41, <1
O=C(C=CCS)CCl: OC(C=CCS)=CCl, 18, 21, <1
O=C(C=CCS)CO: OC=C(O)C=CCS, 33, 33, <1
O=C(C=CCS)CO: O=CC(O)C=CCS, 25, 25, <1